Reaction thermochemistry, calculated (gas phase, 298.15 K, ±4 kJ/mol)

reaction                                                                                                                  type                                                 reaction enthalpy (kJ/mol)  Gibbs energy of reaction (kJ/mol)
COC(=O)CC=Cc1cccc(S(C)(=O)=O)c1 + chlorine, ClCl -> COC(=O)CC=Cc1ccc(Cl)c(S(C)(=O)=O)c1 + hydrogen chloride, Cl           chlorination of the aromatic ring                    -107.3                      -103.4
COC(=O)CC=Cc1cccc(S(C)(=O)=O)c1 + 1,3-butadiene, C=CC=C -> COC(=O)CC1CC=CCC1c1cccc(S(C)(=O)=O)c1                          Diels-Alder reaction with 1,3-butadiene              -163.3                      -94.8
COC(=O)CC=Cc1cccc(S(C)(=O)=O)c1 + nitric acid, O[N+](=O)[O-] -> COC(=O)CC=Cc1cc([N+](=O)[O-])cc(S(C)(=O)=O)c1 + water, O  nitration of the aromatic ring with nitric acid      -118.0                      -111.5
COC(=O)CC=Cc1cccc(S(C)(=O)=O)c1 + hydrogen bromide, Br -> COC(=O)CCC(Br)c1cccc(S(C)(=O)=O)c1                              addition of hydrogen bromide to the C=C bond         -65.7                       -16.3
COC(=O)CC=Cc1cccc(S(C)(=O)=O)c1 + chlorine, ClCl -> CS(=O)(=O)c1cccc(C=CCC(=O)OCCl)c1 + hydrogen chloride, Cl             chlorination of a saturated carbon                   -118.5                      -111.0
COC(=O)CC=Cc1cccc(S(C)(=O)=O)c1 + hydrogen bromide, Br -> COC(=O)CC(Br)Cc1cccc(S(C)(=O)=O)c1                              addition of hydrogen bromide to the C=C bond         -68.3                       -19.1
COC(=O)CC=Cc1cccc(S(C)(=O)=O)c1 + nitric acid, O[N+](=O)[O-] -> COC(=O)CC=Cc1cccc(S(C)(=O)=O)c1[N+](=O)[O-] + water, O    nitration of the aromatic ring with nitric acid      -92.4                       -83.5
COC(=O)CC=Cc1cccc(S(C)(=O)=O)c1 + bromine, BrBr -> COC(=O)CC(Br)C(Br)c1cccc(S(C)(=O)=O)c1                                 addition of bromine to the C=C bond                  -108.1                      -52.6
COC(=O)CC=Cc1cccc(S)c1 + hydrogen chloride, Cl -> COC(=O)CC(Cl)Cc1cccc(S)c1                                               addition of hydrogen chloride to the C=C bond        -58.4                       -10.4
COC(=O)CC=Cc1cccc(S)c1 + 1,3-butadiene, C=CC=C -> COC(=O)CC1CC=CCC1c1cccc(S)c1                                            Diels-Alder reaction with 1,3-butadiene              -164.8                      -97.7
COC(=O)CC=Cc1cccc(S)c1 + hydrogen bromide, Br -> COC(=O)CCC(Br)c1cccc(S)c1                                                addition of hydrogen bromide to the C=C bond         -67.4                       -18.7
COC(=O)CC=Cc1cccc(S)c1 + chlorine, ClCl -> O=C(CC=Cc1cccc(S)c1)OCCl + hydrogen chloride, Cl                               chlorination of a saturated carbon                   -118.1                      -113.6
COC(=O)CC=Cc1cccc(S)c1 + chlorine, ClCl -> COC(=O)CC=Cc1ccc(Cl)c(S)c1 + hydrogen chloride, Cl                             chlorination of the aromatic ring                    -123.1                      -119.6
COC(=O)CC=Cc1cccc(S)c1 + water, O -> COC(=O)CCC(O)c1cccc(S)c1                                                             addition of water to the C=C bond                    -40.6                       9.4
COC(=O)CC=Cc1cccc(S)c1 + chlorine, ClCl -> COC(=O)C(Cl)C=Cc1cccc(S)c1 + hydrogen chloride, Cl                             chlorination of a saturated carbon                   -108.0                      -104.9
COC(=O)CC=Cc1cccc(S)c1 + hydrogen, [H][H] -> COC(=O)CCCc1cccc(S)c1                                                        hydrogenation of the C=C bond                        -116.7                      -76.9
COC(=O)CC=Cc1cccc(SC)c1 + nitric acid, O[N+](=O)[O-] -> COC(=O)CC=Cc1cc(SC)ccc1[N+](=O)[O-] + water, O                    nitration of the aromatic ring with nitric acid      -118.3                      -110.3
COC(=O)CC=Cc1cccc(SC)c1 + chlorine, ClCl -> COC(=O)CC=Cc1cccc(SC)c1Cl + hydrogen chloride, Cl                             chlorination of the aromatic ring                    -112.7                      -109.8
COC(=O)CC=Cc1cccc(SC)c1 + chlorine, ClCl -> COC(=O)CC=Cc1cccc(SCCl)c1 + hydrogen chloride, Cl                             chlorination of a saturated carbon                   -110.0                      -106.5
COC(=O)CC=Cc1cccc(SC)c1 + methane, C -> C=Cc1cccc(SC)c1 + CCC(=O)OC                                                       exchange of groups with methane                      18.4                        6.6
COC(=O)CC=Cc1cccc(SC)c1 + nitric acid, O[N+](=O)[O-] -> COC(=O)CC=Cc1cc(SC)cc([N+](=O)[O-])c1 + water, O                  nitration of the aromatic ring with nitric acid      -127.6                      -120.7
COC(=O)CC=Cc1cccc(SC)c1 + water, O -> COC(=O)CC(O)Cc1cccc(SC)c1                                                           addition of water to the C=C bond                    -46.8                       5.7
COC(=O)CC=Cc1cccc(SC)c1 + 1,3-butadiene, C=CC=C -> COC(=O)CC1CC=CCC1c1cccc(SC)c1                                          Diels-Alder reaction with 1,3-butadiene              -159.1                      -94.6
COC(=O)CC=Cc1cccc(SC)c1 + water, O -> COC(=O)CCC(O)c1cccc(SC)c1                                                           addition of water to the C=C bond                    -43.3                       9.5
COC(=O)c1cccc(C=CCC(C)(C)C)c1 + nitric acid, O[N+](=O)[O-] -> COC(=O)c1cc(C=CCC(C)(C)C)cc([N+](=O)[O-])c1 + water, O      nitration of the aromatic ring with nitric acid      -125.6                      -119.2
COC(=O)c1cccc(C=CCC(C)(C)C)c1 + 1,3-butadiene, C=CC=C -> COC(=O)c1cccc(C2CC=CCC2CC(C)(C)C)c1                              Diels-Alder reaction with 1,3-butadiene              -144.6                      -77.5
COC(=O)c1cccc(C=CCC(C)(C)C)c1 + hydrogen chloride, Cl -> COC(=O)c1cccc(C(Cl)CCC(C)(C)C)c1                                 addition of hydrogen chloride to the C=C bond        -47.9                       -0.7
COC(=O)c1cccc(C=CCC(C)(C)C)c1 + water, O -> COC(=O)c1cccc(CC(O)CC(C)(C)C)c1                                               addition of water to the C=C bond                    -30.8                       18.8
COC(=O)c1cccc(C=CCC(C)(C)C)c1 + hydrogen chloride, Cl -> COC(=O)c1cccc(CC(Cl)CC(C)(C)C)c1                                 addition of hydrogen chloride to the C=C bond        -49.2                       -0.7
COC(=O)c1cccc(C=CCC(C)(C)C)c1 + hydrogen bromide, Br -> COC(=O)c1cccc(C(Br)CCC(C)(C)C)c1                                  addition of hydrogen bromide to the C=C bond         -57.2                       -9.8
COC(=O)c1cccc(C=CCC(C)(C)C)c1 + methane, C -> isobutane, CC(C)C + CCC=Cc1cccc(C(=O)OC)c1                                  exchange of groups with methane                      22.5                        11.5
COC(=O)c1cccc(C=CCC(C)(C)C)c1 + water, O -> COC(=O)c1cccc(C(O)CCC(C)(C)C)c1                                               addition of water to the C=C bond                    -24.7                       23.1
COC(=O)c1cccc(C=CCC(F)(F)F)c1 + water, O -> COC(=O)c1cccc(C(O)CCC(F)(F)F)c1                                               addition of water to the C=C bond                    -36.1                       12.1
COC(=O)c1cccc(C=CCC(F)(F)F)c1 + hydrogen bromide, Br -> COC(=O)c1cccc(CC(Br)CC(F)(F)F)c1                                  addition of hydrogen bromide to the C=C bond         -55.1                       -6.3
COC(=O)c1cccc(C=CCC(F)(F)F)c1 + methane, C -> CC(F)(F)F + CC=Cc1cccc(C(=O)OC)c1                                           exchange of groups with methane                      2.6                         -6.5
COC(=O)c1cccc(C=CCC(F)(F)F)c1 + chlorine, ClCl -> COC(=O)c1cccc(C=CC(Cl)C(F)(F)F)c1 + hydrogen chloride, Cl               chlorination of a saturated carbon                   -103.2                      -99.7
COC(=O)c1cccc(C=CCC(F)(F)F)c1 + nitric acid, O[N+](=O)[O-] -> COC(=O)c1cc(C=CCC(F)(F)F)cc([N+](=O)[O-])c1 + water, O      nitration of the aromatic ring with nitric acid      -122.5                      -116.2
COC(=O)c1cccc(C=CCC(F)(F)F)c1 + hydrogen chloride, Cl -> COC(=O)c1cccc(CC(Cl)CC(F)(F)F)c1                                 addition of hydrogen chloride to the C=C bond        -46.9                       2.4
COC(=O)c1cccc(C=CCC(F)(F)F)c1 + chlorine, ClCl -> COC(=O)c1cc(C=CCC(F)(F)F)ccc1Cl + hydrogen chloride, Cl                 chlorination of the aromatic ring                    -100.3                      -97.7
COC(=O)c1cccc(C=CCC(F)(F)F)c1 + 1,3-butadiene, C=CC=C -> COC(=O)c1cccc(C2CC=CCC2CC(F)(F)F)c1                              Diels-Alder reaction with 1,3-butadiene              -156.5                      -91.4
COC(=O)c1cccc(C=CCC(N)=O)c1 + chlorine, ClCl -> NC(=O)CC=Cc1cccc(C(=O)OCCl)c1 + hydrogen chloride, Cl                     chlorination of a saturated carbon                   -111.8                      -109.2
COC(=O)c1cccc(C=CCC(N)=O)c1 + hydrogen bromide, Br -> COC(=O)c1cccc(C(Br)CCC(N)=O)c1                                      addition of hydrogen bromide to the C=C bond         -64.7                       -17.4
COC(=O)c1cccc(C=CCC(N)=O)c1 + bromine, BrBr -> COC(=O)c1cccc(C(Br)C(Br)CC(N)=O)c1                                         addition of bromine to the C=C bond                  -106.6                      -50.9
COC(=O)c1cccc(C=CCC(N)=O)c1 + water, O -> COC(=O)c1cccc(C=CCC(=O)O)c1 + ammonia, N                                        hydrolysis of the C(=O)-N bond                       5.5                         6.6
COC(=O)c1cccc(C=CCC(N)=O)c1 + hydrogen chloride, Cl -> COC(=O)c1cccc(CC(Cl)CC(N)=O)c1                                     addition of hydrogen chloride to the C=C bond        -59.6                       -9.6
COC(=O)c1cccc(C=CCC(N)=O)c1 + nitric acid, O[N+](=O)[O-] -> COC(=O)c1ccc([N+](=O)[O-])c(C=CCC(N)=O)c1 + water, O          nitration of the aromatic ring with nitric acid      -114.2                      -105.9
COC(=O)c1cccc(C=CCC(N)=O)c1 + nitric acid, O[N+](=O)[O-] -> COC(=O)c1cc(C=CCC(N)=O)cc([N+](=O)[O-])c1 + water, O          nitration of the aromatic ring with nitric acid      -122.5                      -116.1
COC(=O)c1cccc(C=CCC(N)=O)c1 + hydrogen chloride, Cl -> COC(=O)c1cccc(C(Cl)CCC(N)=O)c1                                     addition of hydrogen chloride to the C=C bond        -56.5                       -9.2
COC(=O)c1cccc(C=CCN)c1 + nitric acid, O[N+](=O)[O-] -> COC(=O)c1cc(C=CCN)ccc1[N+](=O)[O-] + water, O                      nitration of the aromatic ring with nitric acid      -100.8                      -94.2
COC(=O)c1cccc(C=CCN)c1 + hydrogen chloride, Cl -> COC(=O)c1cccc(C(Cl)CCN)c1                                               addition of hydrogen chloride to the C=C bond        -52.4                       -5.2
COC(=O)c1cccc(C=CCN)c1 + chlorine, ClCl -> COC(=O)c1cccc(C=CC(N)Cl)c1 + hydrogen chloride, Cl                             chlorination of a saturated carbon                   -146.7                      -142.1
COC(=O)c1cccc(C=CCN)c1 + hydrogen, [H][H] -> COC(=O)c1cccc(CCCN)c1                                                        hydrogenation of the C=C bond                        -113.1                      -74.4
COC(=O)c1cccc(C=CCN)c1 + chlorine, ClCl -> NCC=Cc1cccc(C(=O)OCCl)c1 + hydrogen chloride, Cl                               chlorination of a saturated carbon                   -117.5                      -113.9
COC(=O)c1cccc(C=CCN)c1 + chlorine, ClCl -> COC(=O)c1cccc(C=CCN)c1Cl + hydrogen chloride, Cl                               chlorination of the aromatic ring                    -96.7                       -92.5
COC(=O)c1cccc(C=CCN)c1 + water, O -> COC(=O)c1cccc(CC(O)CN)c1                                                             addition of water to the C=C bond                    -47.0                       3.4
COC(=O)c1cccc(C=CCN)c1 + chlorine, ClCl -> COC(=O)c1cc(C=CCN)ccc1Cl + hydrogen chloride, Cl                               chlorination of the aromatic ring                    -101.0                      -98.9
COC(=O)c1cccc(C=CCO)c1 + chlorine, ClCl -> O=C(OCCl)c1cccc(C=CCO)c1 + hydrogen chloride, Cl                               chlorination of a saturated carbon                   -111.9                      -110.1
COC(=O)c1cccc(C=CCO)c1 + chlorine, ClCl -> COC(=O)c1cc(C=CCO)ccc1Cl + hydrogen chloride, Cl                               chlorination of the aromatic ring                    -100.5                      -98.4
COC(=O)c1cccc(C=CCO)c1 + hydrogen chloride, Cl -> COC(=O)c1cccc(C(Cl)CCO)c1                                               addition of hydrogen chloride to the C=C bond        -54.9                       -7.3
COC(=O)c1cccc(C=CCO)c1 + hydrogen, [H][H] -> COC(=O)c1cccc(CCCO)c1                                                        hydrogenation of the C=C bond                        -114.1                      -75.8
COC(=O)c1cccc(C=CCO)c1 + chlorine, ClCl -> COC(=O)c1ccc(Cl)c(C=CCO)c1 + hydrogen chloride, Cl                             chlorination of the aromatic ring                    -120.3                      -117.8
COC(=O)c1cccc(C=CCO)c1 + hydrogen chloride, Cl -> COC(=O)c1cccc(CC(Cl)CO)c1                                               addition of hydrogen chloride to the C=C bond        -65.4                       -16.8
COC(=O)c1cccc(C=CCO)c1 + 1,3-butadiene, C=CC=C -> COC(=O)c1cccc(C2CC=CCC2CO)c1                                            Diels-Alder reaction with 1,3-butadiene              -159.6                      -95.2
COC(=O)c1cccc(C=CCO)c1 -> COC(=O)c1cccc(C=CC=O)c1 + hydrogen, [H][H]                                                      loss of hydrogen from the alcohol                    56.2                        20.7
COC(=O)c1cccc(C=CCS(C)(=O)=O)c1 + methane, C -> C=Cc1cccc(C(=O)OC)c1 + CCS(C)(=O)=O                                       exchange of groups with methane                      23.0                        10.2
COC(=O)c1cccc(C=CCS(C)(=O)=O)c1 + hydrogen chloride, Cl -> COC(=O)c1cccc(C(Cl)CCS(C)(=O)=O)c1                             addition of hydrogen chloride to the C=C bond        -48.7                       -0.4
COC(=O)c1cccc(C=CCS(C)(=O)=O)c1 + water, O -> COC(=O)c1cccc(C(O)CCS(C)(=O)=O)c1                                           addition of water to the C=C bond                    -35.6                       15.1
COC(=O)c1cccc(C=CCS(C)(=O)=O)c1 + hydrogen chloride, Cl -> COC(=O)c1cccc(CC(Cl)CS(C)(=O)=O)c1                             addition of hydrogen chloride to the C=C bond        -48.1                       0.7
COC(=O)c1cccc(C=CCS(C)(=O)=O)c1 + 1,3-butadiene, C=CC=C -> COC(=O)c1cccc(C2CC=CCC2CS(C)(=O)=O)c1                          Diels-Alder reaction with 1,3-butadiene              -153.4                      -86.1
COC(=O)c1cccc(C=CCS(C)(=O)=O)c1 + hydrogen, [H][H] -> COC(=O)c1cccc(CCCS(C)(=O)=O)c1                                      hydrogenation of the C=C bond                        -111.9                      -72.9
COC(=O)c1cccc(C=CCS(C)(=O)=O)c1 + hydrogen bromide, Br -> COC(=O)c1cccc(CC(Br)CS(C)(=O)=O)c1                              addition of hydrogen bromide to the C=C bond         -52.2                       -2.8
COC(=O)c1cccc(C=CCS(C)(=O)=O)c1 + bromine, BrBr -> COC(=O)c1cccc(C(Br)C(Br)CS(C)(=O)=O)c1                                 addition of bromine to the C=C bond                  -94.0                       -40.8
COC(=O)c1cccc(C=CCSC)c1 + 1,3-butadiene, C=CC=C -> COC(=O)c1cccc(C2CC=CCC2CSC)c1                                          Diels-Alder reaction with 1,3-butadiene              -154.0                      -90.0
COC(=O)c1cccc(C=CCSC)c1 + methane, C -> C=CCSC + COC(=O)c1cccc(C)c1                                                       exchange of groups with methane                      30.1                        16.8
COC(=O)c1cccc(C=CCSC)c1 + nitric acid, O[N+](=O)[O-] -> COC(=O)c1ccc([N+](=O)[O-])c(C=CCSC)c1 + water, O                  nitration of the aromatic ring with nitric acid      -108.3                      -101.8
COC(=O)c1cccc(C=CCSC)c1 + water, O -> COC(=O)c1cccc(CC(O)CSC)c1                                                           addition of water to the C=C bond                    -38.6                       10.5
COC(=O)c1cccc(C=CCSC)c1 + hydrogen peroxide, OO -> COC(=O)c1cccc(C=CCS(C)=O)c1 + water, O                                 oxidation of the sulfur atom with hydrogen peroxide  -215.4                      -208.7
COC(=O)c1cccc(C=CCSC)c1 + hydrogen chloride, Cl -> COC(=O)c1cccc(C(Cl)CCSC)c1                                             addition of hydrogen chloride to the C=C bond        -48.3                       -0.8
COC(=O)c1cccc(C=CCSC)c1 + bromine, BrBr -> COC(=O)c1cccc(C(Br)C(Br)CSC)c1                                                 addition of bromine to the C=C bond                  -101.8                      -50.3
COC(=O)c1cccc(C=CCSC)c1 + water, O -> methanol, CO + CSCC=Cc1cccc(C(=O)O)c1                                               hydrolysis of the C(=O)-O bond                       20.8                        15.4
COCC=Cc1cccc(C(=O)O)c1 + methanol, CO -> COCC=Cc1cccc(C(=O)OC)c1 + water, O                                               esterification with methanol                         -19.8                       -14.0
COCC=Cc1cccc(C(=O)O)c1 + hydrogen chloride, Cl -> COCCC(Cl)c1cccc(C(=O)O)c1                                               addition of hydrogen chloride to the C=C bond        -51.4                       -3.5
COCC=Cc1cccc(C(=O)O)c1 -> COCC=Cc1ccccc1 + carbon dioxide, O=C=O                                                          loss of carbon dioxide                               -15.6                       -61.0
COCC=Cc1cccc(C(=O)O)c1 + methylamine, CN -> CNC(=O)c1cccc(C=CCOC)c1 + water, O                                            condensation of the acid with methylamine            -23.3                       -20.6
COCC=Cc1cccc(C(=O)O)c1 + hydrogen chloride, Cl -> COCC(Cl)Cc1cccc(C(=O)O)c1                                               addition of hydrogen chloride to the C=C bond        -62.4                       -13.0
COCC=Cc1cccc(C(=O)O)c1 + chlorine, ClCl -> O=C(O)c1cccc(C=CCOCCl)c1 + hydrogen chloride, Cl                               chlorination of a saturated carbon                   -136.3                      -130.5
COCC=Cc1cccc(C(=O)O)c1 + methane, C -> COCC=Cc1cccc(C)c1 + formic acid, O=CO                                              exchange of groups with methane                      42.5                        30.5
COCC=Cc1cccc(C(=O)O)c1 + 1,3-butadiene, C=CC=C -> COCC1CC=CCC1c1cccc(C(=O)O)c1                                            Diels-Alder reaction with 1,3-butadiene              -164.3                      -99.1
COCC=Cc1cccc(C(C)C)c1 + hydrogen chloride, Cl -> COCCC(Cl)c1cccc(C(C)C)c1                                                 addition of hydrogen chloride to the C=C bond        -58.4                       -11.4
COCC=Cc1cccc(C(C)C)c1 + bromine, BrBr -> COCC(Br)C(Br)c1cccc(C(C)C)c1                                                     addition of bromine to the C=C bond                  -112.3                      -59.2
COCC=Cc1cccc(C(C)C)c1 + hydrogen bromide, Br -> COCCC(Br)c1cccc(C(C)C)c1                                                  addition of hydrogen bromide to the C=C bond         -69.6                       -21.6
COCC=Cc1cccc(C(C)C)c1 + chlorine, ClCl -> CC(C)c1cccc(C=CCOCCl)c1 + hydrogen chloride, Cl                                 chlorination of a saturated carbon                   -134.8                      -131.0
COCC=Cc1cccc(C(C)C)c1 + methane, C -> CC=Cc1cccc(C(C)C)c1 + dimethyl ether, COC                                           exchange of groups with methane                      18.4                        10.7
COCC=Cc1cccc(C(C)C)c1 + nitric acid, O[N+](=O)[O-] -> COCC=Cc1cc(C(C)C)ccc1[N+](=O)[O-] + water, O                        nitration of the aromatic ring with nitric acid      -115.2                      -108.0
COCC=Cc1cccc(C(C)C)c1 + water, O -> COCCC(O)c1cccc(C(C)C)c1                                                               addition of water to the C=C bond                    -42.8                       9.8
COCC=Cc1cccc(C(C)C)c1 + 1,3-butadiene, C=CC=C -> COCC1CC=CCC1c1cccc(C(C)C)c1                                              Diels-Alder reaction with 1,3-butadiene              -165.0                      -99.3